**Enthalpies of homolysis (computed, isolated molecules, 298.15 K, machine-learned potential, ±0.019 eV)**

**C=CCC=CC(=O)O**

bond,radicals formed,enthalpy of homolysis (eV)
C-H,C=CCC=[C]C(=O)O + [H] (hydrogen atom),4.901
C-H,[CH]=CCC=CC(=O)O + [H] (hydrogen atom),4.828
O-H,C=CCC=CC([O])=O + [H] (hydrogen atom),4.745
C-H,C=CC[C]=CC(=O)O + [H] (hydrogen atom),4.734
C-O,C=CCC=C[C]=O + [OH] (hydroxyl radical),4.711
C-H,C=[C]CC=CC(=O)O + [H] (hydrogen atom),4.705
C-C,[CH]=CCC=C + O=[C]O,4.582
C-C,[CH2]C=C (allyl radical) + [CH]=CC(=O)O,3.830
C-C,[CH]=C (vinyl radical) + [CH2]C=CC(=O)O,3.640
C-H,C=C[CH]C=CC(=O)O + [H] (hydrogen atom),3.291

**C1CSCCSC1**

bond,radicals formed,enthalpy of homolysis (eV)
C-H,[CH]1CSCCSC1 + [H] (hydrogen atom),4.227
C-H,[CH]1CCSCCS1 + [H] (hydrogen atom),4.079
C-H,[CH]1CSCCCS1 + [H] (hydrogen atom),4.014

**CCC(=NC)OC**

bond,radicals formed,enthalpy of homolysis (eV)
C-H,[CH2]CC(=NC)OC + [H] (hydrogen atom),4.414
C-H,[CH2]OC(CC)=NC + [H] (hydrogen atom),4.282
C-O,CC[C]=NC + C[O] (methoxy radical),4.104
C-C,[CH2]C (ethyl radical) + CN=[C]OC,4.012
C-H,C[CH]C(=NC)OC + [H] (hydrogen atom),3.954
C-H,[CH2]N=C(CC)OC + [H] (hydrogen atom),3.864
C-C,[CH3] (methyl radical) + [CH2]C(=NC)OC,3.576
C-N,CCC(=[N])OC + [CH3] (methyl radical),3.392
C-O,CCC([O])=NC + [CH3] (methyl radical),3.086

**CS(=O)(=O)C(O)S**

bond,radicals formed,enthalpy of homolysis (eV)
O-H,CS(=O)(=O)C([O])S + [H] (hydrogen atom),4.546
C-H,[CH2]S(=O)(=O)C(O)S + [H] (hydrogen atom),4.535
C-H,CS(=O)(=O)[C](O)S + [H] (hydrogen atom),3.935
S-H,CS(=O)(=O)C(O)[S] + [H] (hydrogen atom),3.873
C-O,CS(=O)(=O)[CH]S + [OH] (hydroxyl radical),3.756
C-S,[CH3] (methyl radical) + O=[S](=O)C(O)S,3.121
C-S,CS(=O)(=O)[CH]O + [SH] (sulfanyl radical),2.964
C-S,C[S](=O)=O + O[CH]S,2.751